Computed enthalpies of isomers (isolated molecules, 298.15 K):

C17H21N3O2 (±1.3 kJ/mol):

isomer: enthalpy above the lowest of these (kJ/mol)
c1ccc2cc(CON[C@@H]3NCN[C@@H]4CCO[C@@H]34)ccc2c1: 25
c1ccc2cc(CON[C@@H]3NCN[C@H]4CCO[C@@H]34)ccc2c1: 22
c1ccc2cc(CON[C@@H]3NCN[C@H]4CCO[C@H]34)ccc2c1: 13
c1ccc2cc(CON[C@@H]3NCN[C@@H]4CCO[C@H]34)ccc2c1: 0

C14H19NO (±1.1 kJ/mol):

CC(=O)N[C@@H]1CCC[C@@H]1Cc1ccccc1: 7
CC(=O)N[C@@H]1CCC[C@H]1Cc1ccccc1: 0

C3H5N3O3 (±0.8 kJ/mol):

NC(=O)[C@@H]1N[C@@H]1[N+](=O)[O-]: 16
NC(=O)[C@@H]1N[C@H]1[N+](=O)[O-]: 0

C13H16S (±1 kJ/mol):

C#CC[C@H]1CC[C@@H](c2cccs2)CC1: 6
C#CC[C@H]1CC[C@H](c2cccs2)CC1: 0

C9H6N6O5 (±1.3 kJ/mol):

NC(=O)c1cncc(O/C=N\c2cnon2)c1[N+](=O)[O-]: 15
NC(=O)c1cncc(O/C=N/c2cnon2)c1[N+](=O)[O-]: 0

C11H19N7O2 (±4 kJ/mol):

O=C(Nc1nnno1)N[C@@H]1CNCC[C@@H]2CCCN[C@H]21: 22
CC[C@@]1(N)C[C@@H]2NCN[C@@H]2[C@@H](OC(=O)c2nnn[nH]2)C1: 0

C11H11NO2S (±1 kJ/mol):

C=C/C=C(\C(=O)[S@@](C)=O)c1ccncc1: 9
C=C/C=C(/C(=O)[S@@](C)=O)c1ccncc1: 0

C11H22BNO5S2 (±1.3 kJ/mol):

CN(C)CS[C@@]1(O)C[C@@H]2C[C@]2(S(C)(=O)=O)[C@@H](B(O)O)C1: 39
CN(C)CS[C@@]1(O)C[C@@H]2C[C@]2(S(C)(=O)=O)[C@H](B(O)O)C1: 0